## Deprotonation enthalpies (computed, isolated molecules, 298.15 K, ±0.4 kcal/mol)

### OCC=CBr

ion formed  atom  deprotonation enthalpy (kcal/mol)
[O-]CC=CBr  O     365.2

### OCC=CCl

ion formed  atom  deprotonation enthalpy (kcal/mol)
[O-]CC=CCl  O     366.3